**Heats of reaction (calculated, isolated molecules, 298.15 K, ±0.9 kcal/mol)**

reaction                                                                                                               type                                             ΔH (kcal/mol)  ΔG (kcal/mol)
COc1cccc2ccc(Cl)cc12 + nitric acid (O[N+](=O)[O-]) ⇌ COc1cc([N+](=O)[O-])cc2ccc(Cl)cc12 + water (O)                    nitration of the aromatic ring with nitric acid  -31.0          -29.5
COc1cccc2ccc(F)cc12 + chlorine (ClCl) ⇌ COc1cccc2cc(Cl)c(F)cc12 + hydrogen chloride (Cl)                               chlorination of the aromatic ring                -26.8          -26.3
COc1cccc2ccc(N(C)C)cc12 + nitric acid (O[N+](=O)[O-]) ⇌ COc1cccc2c([N+](=O)[O-])cc(N(C)C)cc12 + water (O)              nitration of the aromatic ring with nitric acid  -27.6          -26.5
COc1cccc2ccc(NC(C)=O)cc12 + water (O) ⇌ acetic acid (CC(=O)O) + COc1cccc2ccc(N)cc12                                    hydrolysis of the C(=O)-N bond                   1.3            -0.1
COc1cccc2ccc(OC(C)=O)cc12 + nitric acid (O[N+](=O)[O-]) ⇌ COc1cccc2c([N+](=O)[O-])cc(OC(C)=O)cc12 + water (O)          nitration of the aromatic ring with nitric acid  -26.2          -24.7
COc1cccc2ccc(SC)cc12 + nitric acid (O[N+](=O)[O-]) ⇌ COc1c([N+](=O)[O-])ccc2ccc(SC)cc12 + water (O)                    nitration of the aromatic ring with nitric acid  -23.8          -22.5
CS(=O)(=O)c1ccc2cccc(Br)c2c1 + nitric acid (O[N+](=O)[O-]) ⇌ CS(=O)(=O)c1cc2c(Br)cccc2cc1[N+](=O)[O-] + water (O)      nitration of the aromatic ring with nitric acid  -22.8          -20.9
CS(=O)(=O)c1ccc2cccc(C#N)c2c1 + nitric acid (O[N+](=O)[O-]) ⇌ CS(=O)(=O)c1ccc2cc([N+](=O)[O-])cc(C#N)c2c1 + water (O)  nitration of the aromatic ring with nitric acid  -27.1          -25.5